Bonds broken and formed (computed, isolated molecules, 298.15 K, bond dissociation enthalpies in kcal/mol, from a machine-learned potential, ±0.6 kcal/mol):

CCc1ncccc1C(C)=O + OO (hydrogen peroxide) -> O (water) + CC(=O)c1cccnc1C(C)O; broken H-C in CCc1ncccc1C(C)=O 87.7, O-O in OO (hydrogen peroxide) 50.1; formed H-O in O (water) 118.6, C-O in CC(=O)c1cccnc1C(C)O 85.2; ΔH 137.8 - 203.8 = -66.0 kcal/mol

CC#CCNC(=O)C[Si](C)(C)C + S (hydrogen sulfide) -> C[Si](C)(C)CC(=O)S + CC#CCN; broken C-N in CC#CCNC(=O)C[Si](C)(C)C 96.1, S-H in S (hydrogen sulfide) 90.9; formed C-S in C[Si](C)(C)CC(=O)S 74.4, N-H in CC#CCN 101.0; ΔH 187.0 - 175.4 = 11.6 kcal/mol